Heats of reaction, computed (gas phase, 298.15 K, machine-learned potential, ±0.6 kcal/mol):

reaction,ΔH (kcal/mol),ΔG (kcal/mol)
CC (ethane) + COC1CCCC1 (methoxycyclopentane) -> CCOC1CCCC1 + C (methane),-6.4,-5.7
ClCCOC1CCCC1 + Cl (hydrogen chloride) -> CCOC1CCCC1 + ClCl (chlorine),27.8,27.0
CC(Cl)OC1CCCC1 + Cl (hydrogen chloride) -> CCOC1CCCC1 + ClCl (chlorine),35.3,34.3
C=C(C)C(=O)OC + Br (hydrogen bromide) -> COC(=O)C(C)CBr,-14.3,-3.5
CC(CBr)C(=O)O + CO (methanol) -> COC(=O)C(C)CBr + O (water),-5.4,-4.0
COC(=O)C(C)CCl + Br (hydrogen bromide) -> COC(=O)C(C)CBr + Cl (hydrogen chloride),-2.2,-2.1
CC(CBr)C(=O)OCCl + Cl (hydrogen chloride) -> COC(=O)C(C)CBr + ClCl (chlorine),27.7,27.0
COC(=O)C(C)CN + Br (hydrogen bromide) -> COC(=O)C(C)CBr + N (ammonia),-4.0,-4.6
CC(C)CBr + COC=O (methyl formate) -> COC(=O)C(C)CBr + C (methane),-8.1,-6.1
COC(=O)C(C)(Cl)CBr + Cl (hydrogen chloride) -> COC(=O)C(C)CBr + ClCl (chlorine),28.4,27.5